**Acidities of O=C(O)C=[O+][O-] (calculated, gas phase, 298.15 K, machine-learned potential, ±0.018 eV)**

ion formed,atom,deprotonation enthalpy (eV)
O=C([O-])C=[O+][O-],O,14.133